Geometry and vibrations, computed (isolated molecules, Å, at the energy minimum)

NCc1ccc(/C=N/c2nnco2)cc1, C10H10N4O:

Frequencies (harmonic, cm-1): 20, 33, 55, 69, 112, 155, 192, 214, 252, 309, 338, 381, 416, 437, 509, 531, 584, 645, 656, 719, 746, 760, 813, 833, 848, 863, 868, 886, 968, 981, 995, 1002, 1004, 1025, 1036, 1050, 1076, 1126, 1152, 1180, 1190, 1232, 1235, 1261, 1298, 1331, 1348, 1355, 1417, 1426, 1454, 1509, 1544, 1556, 1569, 1615, 1656, 1661, 1669, 2996, 3055, 3085, 3174, 3177, 3209, 3211, 3299, 3507, 3598
Zero-point energy: 5.299 eV
Entropy at 298.15 K (vibrations below 60 cm^-1 counted as 60): 478.4 J/(mol K)
Rotational constants (GHz): 3.087, 0.202, 0.191

25
NCc1ccc(/C=N/c2nnco2)cc1
C 5.135 1.310 2.796
H -2.478 -1.246 1.238
N -4.152 -0.398 -2.317
H -3.552 -2.225 -1.555
H -0.183 -0.568 1.889
H -4.238 -1.187 -0.318
C -2.227 -0.731 -0.831
C 0.359 0.045 -0.091
H -4.335 0.548 -2.009
C -1.353 -0.209 -1.781
N 4.412 1.002 0.806
O 3.844 0.940 2.941
H 5.705 1.521 3.681
H 0.607 0.584 -2.152
C 1.708 0.465 0.259
C -3.611 -1.189 -1.216
C 3.457 0.773 1.652
H 2.330 0.866 -0.543
N 2.155 0.374 1.460
N 5.524 1.362 1.571
H -1.690 -0.101 -2.802
H -5.032 -0.785 -2.625
C -0.070 0.177 -1.412
C -1.796 -0.854 0.494
C -0.518 -0.476 0.866

NCc1ccc(/C=N\c2nnco2)cc1, C10H10N4O:

Frequencies (harmonic, cm-1): 20, 37, 46, 71, 108, 158, 190, 244, 261, 319, 346, 404, 414, 458, 530, 577, 630, 647, 665, 675, 714, 755, 813, 821, 836, 857, 862, 881, 961, 967, 978, 990, 997, 1004, 1021, 1036, 1078, 1129, 1136, 1180, 1200, 1223, 1238, 1245, 1298, 1331, 1343, 1356, 1415, 1429, 1458, 1509, 1547, 1555, 1590, 1620, 1656, 1664, 1708, 2997, 3054, 3120, 3174, 3178, 3208, 3212, 3298, 3506, 3596
Zero-point energy: 5.303 eV
Entropy at 298.15 K (vibrations below 60 cm^-1 counted as 60): 475.9 J/(mol K)
Rotational constants (GHz): 1.429, 0.308, 0.273

25
NCc1ccc(/C=N\c2nnco2)cc1
H -2.035 -2.944 -0.592
C -0.939 -0.589 -0.600
H -3.246 -2.238 0.464
O 1.948 3.007 -2.132
C 0.198 1.050 0.753
N 1.828 2.859 0.191
N -1.935 -3.464 1.493
H -1.218 -0.961 -1.577
C -0.239 0.374 1.895
N 3.110 1.189 -2.609
C -1.348 -1.283 0.541
C -0.175 0.562 -0.503
C -2.194 -2.524 0.407
H 2.479 2.561 -4.103
C 2.539 2.237 -3.081
H 0.118 1.078 -1.405
H -1.306 -1.322 2.678
N 2.897 1.224 -1.222
H -1.002 -3.846 1.407
H 0.857 2.738 1.931
C 2.208 2.296 -1.006
C -0.991 -0.788 1.793
H -2.579 -4.241 1.443
C 0.998 2.264 0.962
H 0.026 0.759 2.871